Calculated isomers (isolated molecules, 298.15 K):

C8H7BrO3 (±2 kJ/mol):

isomer                          ΔH relative to the lowest isomer listed (kJ/mol)
O=C(O)COc1cccc(Br)c1            0.0
O=C1OC[C@@H](Br)[C@@H]1c1ccco1  48.2

C6H6ClF3 (±0.8 kJ/mol):

isomer                  ΔH relative to the lowest isomer listed (kJ/mol)
FC(F)(F)/C(=C/Cl)C1CC1  0.0
FC(F)(F)/C(=C\Cl)C1CC1  10.2